**Bond lengths and angles (computed, isolated molecules, atoms numbered as in the SMILES, hydrogens last)**

Nc1nnc(CCCc2ccccc2)c2c[nH]cc12:

bond: length (Å)
N1-C2: 1.384
C2:N3: 1.306
N3:N4: 1.378
N4:C5: 1.306
C5-C6: 1.499
C6-C7: 1.534
C7-C8: 1.534
C8-C9: 1.510
C9:C10: 1.397
C10:C11: 1.389
C11:C12: 1.392
C12:C13: 1.389
C13:C14: 1.392
C5:C15: 1.428
C15:C16: 1.384
C16:N17: 1.365
N17:C18: 1.365
C18:C19: 1.382
C19:C2: 1.425
C14:C9: 1.393
C19:C15: 1.421
N1-H20: 1.006
N1-H21: 1.008
C6-H22: 1.094
C6-H23: 1.090
C7-H24: 1.092
C7-H25: 1.092
C8-H26: 1.092
C8-H27: 1.092
C10-H28: 1.084
C11-H29: 1.082
C12-H30: 1.081
C13-H31: 1.081
C14-H32: 1.082
C16-H33: 1.074
N17-H34: 1.004
C18-H35: 1.075

angle: value (degrees)
N1-C2-N3: 117.4
N1-C2-C19: 120.5
N3-C2-C19: 122.0
C2-N3-N4: 120.8
N3-N4-C5: 121.5
N4-C5-C6: 116.9
N4-C5-C15: 121.1
C6-C5-C15: 122.0
C5-C6-C7: 113.9
C6-C7-C8: 114.1
C7-C8-C9: 114.1
C8-C9-C10: 120.2
C8-C9-C14: 121.5
C10-C9-C14: 118.4

C[C@H]1[C@H](OC(F)(F)F)CC[C@H]1O:

bond: length (Å)
C1-C2: 1.516
C2-C3: 1.524
C3-O4: 1.447
O4-C5: 1.333
C5-F6: 1.340
C5-F7: 1.322
C5-F8: 1.341
C3-C9: 1.538
C9-C10: 1.541
C10-C11: 1.526
C11-O12: 1.426
C11-C2: 1.522
C1-H13: 1.088
C1-H14: 1.089
C1-H15: 1.089
C2-H16: 1.094
C3-H17: 1.089
C9-H18: 1.087
C9-H19: 1.088
C10-H20: 1.091
C10-H21: 1.090
C11-H22: 1.093
O12-H23: 0.959

angle: value (degrees)
C1-C2-C3: 114.2
C1-C2-C11: 116.0
C3-C2-C11: 102.2
C2-C3-O4: 107.7
C2-C3-C9: 106.3
O4-C3-C9: 112.7
C3-O4-C5: 115.3
O4-C5-F6: 112.7
O4-C5-F7: 108.6
O4-C5-F8: 112.8
F6-C5-F7: 108.0
F6-C5-F8: 106.2
F7-C5-F8: 108.2
C3-C9-C10: 105.2

NC(=O)CC(=O)[C@H]1CO1:

bond: length (Å)
N1-C2: 1.357
C2=O3: 1.215
C2-C4: 1.525
C4-C5: 1.513
C5=O6: 1.213
C5-C7: 1.492
C7-C8: 1.472
C8-O9: 1.422
O9-C7: 1.425
N1-H10: 1.004
N1-H11: 1.006
C4-H12: 1.089
C4-H13: 1.084
C7-H14: 1.082
C8-H15: 1.081
C8-H16: 1.084

angle: value (degrees)
N1-C2-O3: 123.8
N1-C2-C4: 114.2
O3-C2-C4: 121.9
C2-C4-C5: 109.3
C4-C5-O6: 121.6
C4-C5-C7: 118.0
O6-C5-C7: 120.3
C5-C7-C8: 118.8
C5-C7-O9: 116.8
C8-C7-O9: 58.8
C7-C8-O9: 59.0
C8-O9-C7: 62.3

C=CCc1cc(-c2ccc(OC)cc2)[nH]n1:

bond: length (Å)
C1=C2: 1.332
C2-C3: 1.499
C3-C4: 1.497
C4:C5: 1.411
C5:C6: 1.381
C6-C7: 1.461
C7:C8: 1.401
C8:C9: 1.381
C9:C10: 1.397
C10-O11: 1.358
O11-C12: 1.415
C10:C13: 1.391
C13:C14: 1.394
C6:N15: 1.355
N15:N16: 1.347
N16:C4: 1.330
C14:C7: 1.391
C1-H17: 1.082
C1-H18: 1.080
C2-H19: 1.085
C3-H20: 1.091
C3-H21: 1.092
C5-H22: 1.076
C8-H23: 1.081
C9-H24: 1.080
C12-H25: 1.091
C12-H26: 1.091
C12-H27: 1.084
C13-H28: 1.079
C14-H29: 1.082
N15-H30: 1.003

angle: value (degrees)
C1-C2-C3: 124.2
C2-C3-C4: 112.3
C3-C4-C5: 128.1
C3-C4-N16: 120.6
C5-C4-N16: 111.3
C4-C5-C6: 105.2
C5-C6-C7: 131.7
C5-C6-N15: 105.5
C7-C6-N15: 122.7
C6-C7-C8: 120.2
C6-C7-C14: 121.5
C8-C7-C14: 118.2
C7-C8-C9: 121.0
C8-C9-C10: 120.2